Conformers (calculated, isolated molecules, atoms numbered as in the SMILES, hydrogens last, machine-learned potential, ±0.1 kcal/mol)

O=C(Nc1nnnn1C(F)F)NC1CCCCCC1

conformer	shape	relative energy (kcal/mol)
1	O1-C2-N3-C4 -178°; C2-N3-C4-N5 -2°; N7-N8-C9-F10 -116°; O1-C2-N12-C13 0°; C2-N12-C13-C14 158°; hydrogen bond N12-H···N5 1.97 Å	0.00
2	O1-C2-N3-C4 179°; C2-N3-C4-N5 -1°; N7-N8-C9-F10 -122°; O1-C2-N12-C13 -3°; C2-N12-C13-C14 -83°; hydrogen bond N12-H···N5 1.98 Å	0.52
3	O1-C2-N3-C4 178°; C2-N3-C4-N5 -1°; N7-N8-C9-F10 116°; O1-C2-N12-C13 -3°; C2-N12-C13-C14 151°; hydrogen bond N12-H···N5 1.98 Å	0.99
4	O1-C2-N3-C4 -178°; C2-N3-C4-N5 -2°; N7-N8-C9-F10 126°; O1-C2-N12-C13 -1°; C2-N12-C13-C14 157°; hydrogen bond N12-H···N5 1.98 Å	3.03
5	O1-C2-N3-C4 -7°; C2-N3-C4-N5 -135°; N7-N8-C9-F10 -19°; O1-C2-N12-C13 -6°; C2-N12-C13-C14 158°	5.14

O=C(Nc1nnno1)[C@]1(F)CC[C@H]1C(F)(F)F

conformer	shape	relative energy (kcal/mol)
1	O1-C2-N3-C4 0°; C2-N3-C4-N5 179°; O1-C2-C9-F10 -172°; C12-C13-C14-F15 170°	0.00
2	O1-C2-N3-C4 1°; C2-N3-C4-N5 180°; O1-C2-C9-F10 -179°; C12-C13-C14-F15 162°	0.41
3	O1-C2-N3-C4 0°; C2-N3-C4-N5 -1°; O1-C2-C9-F10 -177°; C12-C13-C14-F15 -71°	1.58
4	O1-C2-N3-C4 -168°; C2-N3-C4-N5 -167°; O1-C2-C9-F10 -135°; C12-C13-C14-F15 170°	3.83

O=C(Nc1nnno1)[C@]1(F)CC[C@@H]1C(F)(F)F

conformer	shape	relative energy (kcal/mol)
1	O1-C2-N3-C4 1°; C2-N3-C4-N5 -175°; O1-C2-C9-F10 153°; C12-C13-C14-F15 70°	0.00
2	O1-C2-N3-C4 1°; C2-N3-C4-N5 5°; O1-C2-C9-F10 153°; C12-C13-C14-F15 -171°	1.66
3	O1-C2-N3-C4 2°; C2-N3-C4-N5 -176°; O1-C2-C9-F10 158°; C12-C13-C14-F15 -164°	2.47
4	O1-C2-N3-C4 165°; C2-N3-C4-N5 -5°; O1-C2-C9-F10 132°; C12-C13-C14-F15 -43°	4.39

O=C(Nc1nnno1)[C@H]1CC[C@H]2S[C@H]3NCC[C@@H]3C[C@H]2C1

conformer	shape	relative energy (kcal/mol)
1	O1-C2-N3-C4 -175°; C2-N3-C4-N5 -3°; O1-C2-C9-C10 -101°; C2 on C9 equatorial; S13 on C12 axial; C19 on C20 equatorial; C11 on C12 equatorial; N15 on C14 equatorial; C17 on C18 equatorial; C21 on C20 axial	0.00
2	O1-C2-N3-C4 177°; C2-N3-C4-N5 -179°; O1-C2-C9-C10 -20°; C2 on C9 equatorial; S13 on C12 axial; C19 on C20 equatorial; C11 on C12 equatorial; N15 on C14 equatorial; C17 on C18 equatorial; C21 on C20 axial	0.39
3	O1-C2-N3-C4 -176°; C2-N3-C4-N5 179°; O1-C2-C9-C10 -101°; C2 on C9 equatorial; S13 on C12 axial; C19 on C20 equatorial; C11 on C12 equatorial; N15 on C14 equatorial; C17 on C18 equatorial; C21 on C20 axial	0.47
4	O1-C2-N3-C4 3°; C2-N3-C4-N5 178°; O1-C2-C9-C10 -100°; C2 on C9 equatorial; S13 on C12 axial; C19 on C20 equatorial; C11 on C12 equatorial; N15 on C14 equatorial; C17 on C18 equatorial; C21 on C20 axial	1.33
5	O1-C2-N3-C4 0°; C2-N3-C4-N5 177°; O1-C2-C9-C10 88°; C2 on C9 equatorial; S13 on C12 axial; C19 on C20 equatorial; C11 on C12 equatorial; N15 on C14 equatorial; C17 on C18 equatorial; C21 on C20 axial	1.34

O=C(Nc1nnno1)[C@H]1CC[C@H]2S[C@H]3NCC[C@@H]3C[C@@H]2C1

conformer	shape	relative energy (kcal/mol)
1	O1-C2-N3-C4 168°; C2-N3-C4-N5 5°; O1-C2-C9-C10 -15°; C2 on C9 axial; S13 on C12 equatorial; C19 on C20 equatorial; C11 on C12 equatorial; N15 on C14 equatorial; C17 on C18 equatorial; C21 on C20 equatorial	0.00
2	O1-C2-N3-C4 -1°; C2-N3-C4-N5 177°; O1-C2-C9-C10 -2°; C2 on C9 axial; S13 on C12 equatorial; C19 on C20 equatorial; C11 on C12 equatorial; N15 on C14 equatorial; C17 on C18 equatorial; C21 on C20 equatorial	0.79
3	O1-C2-N3-C4 0°; C2-N3-C4-N5 178°; O1-C2-C9-C10 4°; C2 on C9 axial; S13 on C12 equatorial; C19 on C20 equatorial; C11 on C12 equatorial; N15 on C14 equatorial; C17 on C18 equatorial; C21 on C20 equatorial	0.79
4	O1-C2-N3-C4 -1°; C2-N3-C4-N5 -179°; O1-C2-C9-C10 8°; C2 on C9 axial; S13 on C12 equatorial; C19 on C20 equatorial; C11 on C12 equatorial; N15 on C14 equatorial; C17 on C18 equatorial; C21 on C20 equatorial	0.81
5	O1-C2-N3-C4 1°; C2-N3-C4-N5 4°; O1-C2-C9-C10 -123°; C2 on C9 axial; S13 on C12 equatorial; C19 on C20 equatorial; C11 on C12 equatorial; N15 on C14 equatorial; C17 on C18 equatorial; C21 on C20 equatorial	2.79

O=C(Nc1nnno1)[C@H]1CC[C@H]2S[C@@H]3NCC[C@@H]3C[C@@H]2C1

conformer	shape	relative energy (kcal/mol)
1	O1-C2-N3-C4 168°; C2-N3-C4-N5 5°; O1-C2-C9-C10 -14°; C2 on C9 axial; S13 on C12 equatorial; C19 on C20 equatorial; C11 on C12 equatorial; N15 on C14 axial; C17 on C18 equatorial; C21 on C20 equatorial	0.00
2	O1-C2-N3-C4 -1°; C2-N3-C4-N5 -177°; O1-C2-C9-C10 -124°; C2 on C9 axial; S13 on C12 equatorial; C19 on C20 equatorial; C11 on C12 equatorial; N15 on C14 axial; C17 on C18 equatorial; C21 on C20 equatorial	1.18
3	O1-C2-N3-C4 0°; C2-N3-C4-N5 176°; O1-C2-C9-C10 0°; C2 on C9 axial; S13 on C12 equatorial; C19 on C20 equatorial; C11 on C12 equatorial; N15 on C14 axial; C17 on C18 equatorial; C21 on C20 equatorial	1.34
4	O1-C2-N3-C4 -1°; C2-N3-C4-N5 2°; O1-C2-C9-C10 -125°; C2 on C9 axial; S13 on C12 equatorial; C19 on C20 equatorial; C11 on C12 equatorial; N15 on C14 axial; C17 on C18 equatorial; C21 on C20 equatorial	3.31
5	O1-C2-N3-C4 -1°; C2-N3-C4-N5 -2°; O1-C2-C9-C10 -3°; C2 on C9 axial; S13 on C12 equatorial; C19 on C20 equatorial; C11 on C12 equatorial; N15 on C14 axial; C17 on C18 equatorial; C21 on C20 equatorial	3.53